Calculated tautomers (gas phase, 298.15 K, ±2 kJ/mol):

tautomer A: tautomer B, ΔH (A to B) (kJ/mol), ΔG (A to B) (kJ/mol)
- CCC1C=C(O)N(NC(C)=O)CC1: CCC1CCN(NC(C)=O)C(=O)C1, -91.8, -92.8
- CCC1CCN(N=C(C)O)C(=O)C1: CCC1CCN(NC(C)=O)C(=O)C1, -20.3, -24.1
- C=C(O)NN1CCC(CC)C=C1O: CCC1CCN(NC(C)=O)C(=O)C1, -184.8, -187.3
- CCC1C=C(O)N(N=C(C)O)CC1: CCC1CCN(NC(C)=O)C(=O)C1, -114.0, -116.7
- CC(=O)OC(CC=O)N=C(C)O: CC(=O)NC(CC=O)OC(C)=O, -47.6, -51.7
- C=C(O)OC(C=CO)N=C(C)O: CC(=O)NC(CC=O)OC(C)=O, -193.3, -200.6
- C=C(O)NC(C=CO)OC(=C)O: CC(=O)NC(CC=O)OC(C)=O, -246.7, -255.2
- C=C(O)NC(CC=O)OC(C)=O: CC(=O)NC(CC=O)OC(C)=O, -98.8, -104.2
- C=C(O)[SiH2]OC[N+](=O)[O-]: CC(=O)[SiH2]OC[N+](=O)[O-], -26.5, -27.7
- CC(=O)[SiH2]OC=[N+]([O-])O: CC(=O)[SiH2]OC[N+](=O)[O-], -44.5, -42.4
- C=C(O)[SiH2]OC=[N+]([O-])O: CC(=O)[SiH2]OC[N+](=O)[O-], -58.7, -61.2
- COC(=O)C1CC(Br)CC=C1O: COC(=O)C1CC(Br)CCC1=O, -36.6, -37.9
- COC(=O)C1=C(O)CCC(Br)C1: COC(=O)C1CC(Br)CCC1=O, 11.3, 9.2
- COC(O)=C1CC(Br)CC=C1O: COC(=O)C1CC(Br)CCC1=O, -116.7, -115.5
- CC(C)(C)c1cc(N)[nH]c(=S)c1: CC(C)(C)c1cc(N)nc(S)c1, -21.3, -22.5
- CC(C)(C)C1=CC(N)=NC(=S)C1: CC(C)(C)c1cc(N)nc(S)c1, -77.6, -75.5
- CC(C)(C)C1=CC(=N)NC(=S)C1: CC(C)(C)c1cc(N)nc(S)c1, -54.6, -54.8
- CC(C)(C)c1cc(S)[nH]c(=N)c1: CC(C)(C)c1cc(N)nc(S)c1, -66.5, -65.6
- CC(CC=CO)Cc1ccccc1: CC(CCC=O)Cc1ccccc1, -28.7, -32.0
- C=C(O)OCOC(=O)c1cccc(CC)c1: CCc1cccc(C(=O)OCOC(C)=O)c1, -104.2, -109.4
- CSCC(=O)C=CO: CSCC(=O)CC=O, 17.0, 12.5
- CSCC(O)=CC=O: CSCC(=O)CC=O, 10.5, 5.1
- CSC=C(O)C=CO: CSCC(=O)CC=O, -48.4, -51.8
- CSC=C(O)CC=O: CSCC(=O)CC=O, -26.6, -26.2
- CC1=CCC(=S)C=C1: Cc1ccc(S)cc1, -100.6, -104.4
- C=CCN=CCc1ccc(C#N)cc1: C=CCNC=Cc1ccc(C#N)cc1, -3.9, -4.3
- OC(O)=C1CCN=N1: O=C(O)C1=NNCC1, -84.9, -82.6
- O=C(O)C1CCN=N1: O=C(O)C1=NNCC1, -21.8, -19.6
- CCC=C(O)OCC(C)(C)C: CCCC(=O)OCC(C)(C)C, -107.6, -106.2